**Conformers, computed (isolated molecules, atoms numbered as in the SMILES, hydrogens last, ±0.004 eV)**

O=C(O)C/C=C/C=C\C=C\CC(=O)O:

{"conformer": "1", "shape": "O1-C2-O3-H15 0°; O1-C2-C4-C5 10°; C2-C4-C5-C6 128°; C5-C6-C7-C8 180°; C7-C8-C9-C10 180°", "energy_above_the_lowest_ev": 0.000}
{"conformer": "2", "shape": "O1-C2-O3-H15 0°; O1-C2-C4-C5 11°; C2-C4-C5-C6 128°; C5-C6-C7-C8 179°; C7-C8-C9-C10 -179°", "energy_above_the_lowest_ev": 0.002}
{"conformer": "3", "shape": "O1-C2-O3-H15 13°; O1-C2-C4-C5 -87°; C2-C4-C5-C6 -109°; C5-C6-C7-C8 -50°; C7-C8-C9-C10 -52°; hydrogen bond O3-H···O13 1.91 Å; hydrogen bond O14-H···O1 1.91 Å", "energy_above_the_lowest_ev": 0.005}
{"conformer": "4", "shape": "O1-C2-O3-H15 -1°; O1-C2-C4-C5 120°; C2-C4-C5-C6 -117°; C5-C6-C7-C8 -180°; C7-C8-C9-C10 180°", "energy_above_the_lowest_ev": 0.009}
{"conformer": "5", "shape": "O1-C2-O3-H15 1°; O1-C2-C4-C5 27°; C2-C4-C5-C6 1°; C5-C6-C7-C8 179°; C7-C8-C9-C10 -180°", "energy_above_the_lowest_ev": 0.055}

O=C(O)C\C=C/C=C/C=C/CC(=O)O:

{"conformer": "1", "shape": "O1-C2-O3-H15 0°; O1-C2-C4-C5 1°; C2-C4-C5-C6 178°; C5-C6-C7-C8 180°; C7-C8-C9-C10 179°", "energy_above_the_lowest_ev": 0.000}
{"conformer": "2", "shape": "O1-C2-O3-H15 -1°; O1-C2-C4-C5 -11°; C2-C4-C5-C6 -147°; C5-C6-C7-C8 180°; C7-C8-C9-C10 179°", "energy_above_the_lowest_ev": 0.000}
{"conformer": "3", "shape": "O1-C2-O3-H15 0°; O1-C2-C4-C5 10°; C2-C4-C5-C6 152°; C5-C6-C7-C8 180°; C7-C8-C9-C10 -180°", "energy_above_the_lowest_ev": 0.000}
{"conformer": "4", "shape": "O1-C2-O3-H15 1°; O1-C2-C4-C5 -110°; C2-C4-C5-C6 95°; C5-C6-C7-C8 178°; C7-C8-C9-C10 180°", "energy_above_the_lowest_ev": 0.022}

O=C(O)C\C=C/C=C/C=C\CC(=O)O:

{"conformer": "1", "shape": "O1-C2-O3-H15 0°; O1-C2-C4-C5 -8°; C2-C4-C5-C6 -154°; C5-C6-C7-C8 -179°; C7-C8-C9-C10 -179°", "energy_above_the_lowest_ev": 0.000}
{"conformer": "2", "shape": "O1-C2-O3-H15 1°; O1-C2-C4-C5 13°; C2-C4-C5-C6 151°; C5-C6-C7-C8 179°; C7-C8-C9-C10 178°", "energy_above_the_lowest_ev": 0.011}
{"conformer": "3", "shape": "O1-C2-O3-H15 1°; O1-C2-C4-C5 -111°; C2-C4-C5-C6 99°; C5-C6-C7-C8 180°; C7-C8-C9-C10 -179°", "energy_above_the_lowest_ev": 0.013}
{"conformer": "4", "shape": "O1-C2-O3-H15 -179°; O1-C2-C4-C5 9°; C2-C4-C5-C6 152°; C5-C6-C7-C8 32°; C7-C8-C9-C10 168°; hydrogen bond O3-H···O13 2.07 Å", "energy_above_the_lowest_ev": 0.093}

CC(=O)N/C(O)=C/C(=O)Cc1ccc(F)cc1:

{"conformer": "1", "shape": "C1-C2-N4-C5 178°; C2-N4-C5-O6 -179°; N4-C5-O6-H22 -180°; C5-C7-C8-O9 1°; C7-C8-C10-C11 83°; hydrogen bond O6-H···O9 1.56 Å", "energy_above_the_lowest_ev": 0.000}
{"conformer": "2", "shape": "C1-C2-N4-C5 -178°; C2-N4-C5-O6 -179°; N4-C5-O6-H22 180°; C5-C7-C8-O9 0°; C7-C8-C10-C11 -75°; hydrogen bond O6-H···O9 1.56 Å", "energy_above_the_lowest_ev": 0.007}
{"conformer": "3", "shape": "C1-C2-N4-C5 -178°; C2-N4-C5-O6 -180°; N4-C5-O6-H22 180°; C5-C7-C8-O9 0°; C7-C8-C10-C11 -174°; hydrogen bond O6-H···O9 1.57 Å", "energy_above_the_lowest_ev": 0.052}
{"conformer": "4", "shape": "C1-C2-N4-C5 -2°; C2-N4-C5-O6 -3°; N4-C5-O6-H22 -180°; C5-C7-C8-O9 -1°; C7-C8-C10-C11 -94°; hydrogen bond O6-H···O9 1.48 Å", "energy_above_the_lowest_ev": 0.078}
{"conformer": "5", "shape": "C1-C2-N4-C5 -1°; C2-N4-C5-O6 1°; N4-C5-O6-H22 -180°; C5-C7-C8-O9 0°; C7-C8-C10-C11 -53°; hydrogen bond O6-H···O9 1.51 Å", "energy_above_the_lowest_ev": 0.084}

CC(=O)N/C(O)=C\C(=O)Cc1ccc(F)cc1:

{"conformer": "1", "shape": "C1-C2-N4-C5 178°; C2-N4-C5-O6 0°; N4-C5-O6-H22 0°; C5-C7-C8-O9 0°; C7-C8-C10-C11 -85°; hydrogen bond N4-H···O9 1.75 Å; hydrogen bond O6-H···O3 1.67 Å", "energy_above_the_lowest_ev": 0.000}
{"conformer": "2", "shape": "C1-C2-N4-C5 -177°; C2-N4-C5-O6 -1°; N4-C5-O6-H22 0°; C5-C7-C8-O9 1°; C7-C8-C10-C11 -81°; hydrogen bond N4-H···O9 1.75 Å; hydrogen bond O6-H···O3 1.67 Å", "energy_above_the_lowest_ev": 0.001}
{"conformer": "3", "shape": "C1-C2-N4-C5 178°; C2-N4-C5-O6 0°; N4-C5-O6-H22 0°; C5-C7-C8-O9 0°; C7-C8-C10-C11 84°; hydrogen bond N4-H···O9 1.75 Å; hydrogen bond O6-H···O3 1.67 Å", "energy_above_the_lowest_ev": 0.001}
{"conformer": "4", "shape": "C1-C2-N4-C5 178°; C2-N4-C5-O6 0°; N4-C5-O6-H22 0°; C5-C7-C8-O9 0°; C7-C8-C10-C11 -66°; hydrogen bond N4-H···O9 1.76 Å; hydrogen bond O6-H···O3 1.67 Å", "energy_above_the_lowest_ev": 0.005}
{"conformer": "5", "shape": "C1-C2-N4-C5 -178°; C2-N4-C5-O6 -1°; N4-C5-O6-H22 0°; C5-C7-C8-O9 0°; C7-C8-C10-C11 163°; hydrogen bond N4-H···O9 1.75 Å; hydrogen bond O6-H···O3 1.67 Å", "energy_above_the_lowest_ev": 0.041}

CN(C)C(=O)CC1CCC1:

{"conformer": "1", "shape": "C1-N2-C4-O5 7°; N2-C4-C6-C7 178°; C4-C6-C7-C8 -175°", "energy_above_the_lowest_ev": 0.000}
{"conformer": "2", "shape": "C1-N2-C4-O5 -3°; N2-C4-C6-C7 -83°; C4-C6-C7-C8 -168°", "energy_above_the_lowest_ev": 0.021}
{"conformer": "3", "shape": "C1-N2-C4-O5 175°; N2-C4-C6-C7 -80°; C4-C6-C7-C8 -60°", "energy_above_the_lowest_ev": 0.023}
{"conformer": "4", "shape": "C1-N2-C4-O5 -180°; N2-C4-C6-C7 -93°; C4-C6-C7-C8 -58°", "energy_above_the_lowest_ev": 0.036}
{"conformer": "5", "shape": "C1-N2-C4-O5 1°; N2-C4-C6-C7 -104°; C4-C6-C7-C8 73°", "energy_above_the_lowest_ev": 0.050}